**Calculated conformers (isolated molecules, atoms numbered as in the SMILES, hydrogens last, ±0.1 kcal/mol)**

NS(=O)(=O)[C@]1([N+](=O)[O-])C[C@H](CO)C[C@@H]1F

conformer	shape	energy above the lowest (kcal/mol)
1	H16-N1-S2-O3 51°; N1-S2-C5-N6 -62°; S2-C5-N6-O7 69°; C9-C10-C11-O12 180°; C10-C11-O12-H23 -179°	0.00
2	H16-N1-S2-O3 177°; N1-S2-C5-N6 -65°; S2-C5-N6-O7 -121°; C9-C10-C11-O12 -61°; C10-C11-O12-H23 172°	0.38
3	H16-N1-S2-O3 52°; N1-S2-C5-N6 -63°; S2-C5-N6-O7 -115°; C9-C10-C11-O12 63°; C10-C11-O12-H23 -171°	0.55
4	H16-N1-S2-O3 -148°; N1-S2-C5-N6 -80°; S2-C5-N6-O7 -121°; C9-C10-C11-O12 177°; C10-C11-O12-H23 178°	1.83
5	H16-N1-S2-O3 121°; N1-S2-C5-N6 -79°; S2-C5-N6-O7 60°; C9-C10-C11-O12 60°; C10-C11-O12-H23 -175°	2.22

NS(=O)(=O)[C@]1([N+](=O)[O-])C[C@@H](CO)C[C@H]1F

conformer	shape	energy above the lowest (kcal/mol)
1	H16-N1-S2-O3 -163°; N1-S2-C5-N6 -67°; S2-C5-N6-O7 -160°; C9-C10-C11-O12 -61°; C10-C11-O12-H23 176°	0.00
2	H16-N1-S2-O3 102°; N1-S2-C5-N6 -77°; S2-C5-N6-O7 58°; C9-C10-C11-O12 -177°; C10-C11-O12-H23 -177°	0.04
3	H16-N1-S2-O3 -28°; N1-S2-C5-N6 -76°; S2-C5-N6-O7 -123°; C9-C10-C11-O12 -60°; C10-C11-O12-H23 175°	0.21
4	H16-N1-S2-O3 101°; N1-S2-C5-N6 -77°; S2-C5-N6-O7 -122°; C9-C10-C11-O12 180°; C10-C11-O12-H23 68°	0.22
5	H16-N1-S2-O3 -162°; N1-S2-C5-N6 -76°; S2-C5-N6-O7 -121°; C9-C10-C11-O12 52°; C10-C11-O12-H23 48°	0.27

NS(=O)(=O)[C@]1([N+](=O)[O-])C[C@@H](CO)C[C@@H]1F

conformer	shape	energy above the lowest (kcal/mol)
1	H16-N1-S2-O3 52°; N1-S2-C5-N6 -61°; S2-C5-N6-O7 -100°; C9-C10-C11-O12 58°; C10-C11-O12-H23 -167°	0.00
2	H16-N1-S2-O3 159°; N1-S2-C5-N6 -57°; S2-C5-N6-O7 -86°; C9-C10-C11-O12 56°; C10-C11-O12-H23 -169°	2.57
3	H16-N1-S2-O3 -146°; N1-S2-C5-N6 -80°; S2-C5-N6-O7 -120°; C9-C10-C11-O12 179°; C10-C11-O12-H23 -177°	3.60
4	H16-N1-S2-O3 -13°; N1-S2-C5-N6 -80°; S2-C5-N6-O7 60°; C9-C10-C11-O12 176°; C10-C11-O12-H23 70°	4.07

CC#CCC(=C=O)CC

conformer	shape	energy above the lowest (kcal/mol)
1	C3-C4-C5-C6 125°; C4-C5-C8-C9 -61°	0.00
2	C3-C4-C5-C6 -117°; C4-C5-C8-C9 -177°	0.03
3	C3-C4-C5-C6 -119°; C4-C5-C8-C9 -90°	1.07

19
CC#CCC(=C=O)CC conformer 1, 0.00 kcal/mol
C 1.61 3.03 -0.85
C 1.35 1.75 -0.19
C 1.16 0.69 0.35
C 0.88 -0.60 0.98
C 0.07 -1.51 0.08
C 0.53 -2.71 -0.20
O 0.93 -3.78 -0.44
C -1.23 -1.04 -0.52
C -2.26 -0.68 0.54
H 1.65 3.83 -0.12
H 0.82 3.26 -1.56
H 2.55 3.00 -1.39
H 0.34 -0.43 1.92
H 1.82 -1.09 1.26
H -1.02 -0.16 -1.13
H -1.63 -1.80 -1.18
H -2.50 -1.54 1.16
H -1.90 0.12 1.19
H -3.18 -0.32 0.08

19
CC#CCC(=C=O)CC conformer 2, 0.03 kcal/mol
C -1.96 -2.39 -2.03
C -1.51 -1.72 -0.81
C -1.13 -1.18 0.20
C -0.65 -0.49 1.40
C 0.57 0.37 1.12
C 1.70 0.08 1.72
O 2.70 -0.17 2.26
C 0.47 1.50 0.13
C 1.78 2.23 -0.10
H -2.36 -1.67 -2.74
H -2.75 -3.11 -1.80
H -1.14 -2.92 -2.50
H -0.43 -1.22 2.17
H -1.45 0.14 1.79
H -0.29 2.20 0.49
H 0.10 1.10 -0.81
H 2.54 1.56 -0.48
H 1.65 3.04 -0.82
H 2.16 2.67 0.83

19
CC#CCC(=C=O)CC conformer 3, 1.07 kcal/mol
C -0.58 1.99 -2.64
C -0.13 1.66 -1.29
C 0.25 1.37 -0.18
C 0.71 1.02 1.16
C 0.26 -0.36 1.61
C -0.49 -0.46 2.68
O -1.16 -0.55 3.64
C 0.66 -1.60 0.85
C -0.32 -1.99 -0.26
H 0.24 2.37 -3.24
H -1.36 2.74 -2.61
H -0.98 1.11 -3.14
H 1.80 1.05 1.18
H 0.37 1.77 1.87
H 1.65 -1.41 0.42
H 0.78 -2.44 1.54
H 0.05 -2.86 -0.80
H -1.29 -2.24 0.17
H -0.46 -1.17 -0.96

NC(=O)CNCCc1ccccc1

conformer	shape	energy above the lowest (kcal/mol)
1	H14-N1-C2-O3 5°; N1-C2-C4-N5 21°; C2-C4-N5-C6 82°; C4-N5-C6-C7 -163°; N5-C6-C7-C8 66°	0.00
2	H14-N1-C2-O3 177°; N1-C2-C4-N5 -20°; C2-C4-N5-C6 -83°; C4-N5-C6-C7 -176°; N5-C6-C7-C8 62°	0.20
3	H14-N1-C2-O3 3°; N1-C2-C4-N5 -18°; C2-C4-N5-C6 167°; C4-N5-C6-C7 174°; N5-C6-C7-C8 -63°	0.84
4	H14-N1-C2-O3 -3°; N1-C2-C4-N5 20°; C2-C4-N5-C6 84°; C4-N5-C6-C7 67°; N5-C6-C7-C8 57°	0.88

Cn1nnc2c(CCSc3nccnn3)c(Cl)c(S(N)(=O)=O)cc21

conformer	shape	energy above the lowest (kcal/mol)
1	C5-C6-C7-C8 -100°; C6-C7-C8-S9 67°; C7-C8-S9-C10 -91°; C8-S9-C10-N11 174°; C16-C18-S19-N20 -57°; hydrogen bond N20-H···N14 2.12 Å	0.00
2	C5-C6-C7-C8 -99°; C6-C7-C8-S9 49°; C7-C8-S9-C10 65°; C8-S9-C10-N11 -166°; C16-C18-S19-N20 -62°	3.86
3	C5-C6-C7-C8 100°; C6-C7-C8-S9 -46°; C7-C8-S9-C10 -66°; C8-S9-C10-N11 -15°; C16-C18-S19-N20 62°	4.35
4	C5-C6-C7-C8 100°; C6-C7-C8-S9 -47°; C7-C8-S9-C10 -66°; C8-S9-C10-N11 -15°; C16-C18-S19-N20 -62°	4.57
5	C5-C6-C7-C8 -72°; C6-C7-C8-S9 -54°; C7-C8-S9-C10 -72°; C8-S9-C10-N11 -8°; C16-C18-S19-N20 -62°	4.69